Computed conformers (isolated molecules, atoms numbered as in the SMILES, hydrogens last, ±0.1 kcal/mol)

**COc1ccc([C@H](C=O)/C=C\OC(F)(F)F)cc1**

conformer: shape | relative energy (kcal/mol)
- 1: C1-O2-C3-C4 -179°; C5-C6-C7-C8 57°; C6-C7-C8-O9 -116°; C6-C7-C10-C11 -83°; C10-C11-O12-C13 -177° | 0.00
- 2: C1-O2-C3-C4 -179°; C5-C6-C7-C8 57°; C6-C7-C8-O9 -116°; C6-C7-C10-C11 -85°; C10-C11-O12-C13 -172° | 0.01
- 3: C1-O2-C3-C4 0°; C5-C6-C7-C8 -126°; C6-C7-C8-O9 -116°; C6-C7-C10-C11 -88°; C10-C11-O12-C13 176° | 0.03
- 4: C1-O2-C3-C4 0°; C5-C6-C7-C8 51°; C6-C7-C8-O9 -115°; C6-C7-C10-C11 -88°; C10-C11-O12-C13 -171° | 0.06

**CC[C@H]1CC[C@H]1[Si@](C)(CF)CS(N)(=O)=O**

- 1: C1-C2-C3-C4 67°; C5-C6-Si7-C8 44°; C6-Si7-C9-F10 -46°; C6-Si7-C11-S12 58°; Si7-C11-S12-N13 68° | 0.00
- 2: C1-C2-C3-C4 179°; C5-C6-Si7-C8 168°; C6-Si7-C9-F10 70°; C6-Si7-C11-S12 156°; Si7-C11-S12-N13 174° | 0.23
- 3: C1-C2-C3-C4 172°; C5-C6-Si7-C8 46°; C6-Si7-C9-F10 -59°; C6-Si7-C11-S12 -162°; Si7-C11-S12-N13 -169° | 0.27
- 4: C1-C2-C3-C4 67°; C5-C6-Si7-C8 46°; C6-Si7-C9-F10 60°; C6-Si7-C11-S12 157°; Si7-C11-S12-N13 175° | 0.47
- 5: C1-C2-C3-C4 67°; C5-C6-Si7-C8 -73°; C6-Si7-C9-F10 45°; C6-Si7-C11-S12 170°; Si7-C11-S12-N13 180° | 0.59

**CC[C@H]1CC[C@@H]1[Si@](C)(CF)CS(N)(=O)=O**

- 1: C1-C2-C3-C4 68°; C5-C6-Si7-C8 -52°; C6-Si7-C9-F10 -179°; C6-Si7-C11-S12 38°; Si7-C11-S12-N13 169° | 0.00
- 2: C1-C2-C3-C4 -170°; C5-C6-Si7-C8 -68°; C6-Si7-C9-F10 -45°; C6-Si7-C11-S12 67°; Si7-C11-S12-N13 69° | 0.31
- 3: C1-C2-C3-C4 68°; C5-C6-Si7-C8 63°; C6-Si7-C9-F10 -65°; C6-Si7-C11-S12 -160°; Si7-C11-S12-N13 -169° | 0.40
- 4: C1-C2-C3-C4 68°; C5-C6-Si7-C8 -61°; C6-Si7-C9-F10 -47°; C6-Si7-C11-S12 66°; Si7-C11-S12-N13 68° | 0.58
- 5: C1-C2-C3-C4 67°; C5-C6-Si7-C8 63°; C6-Si7-C9-F10 -70°; C6-Si7-C11-S12 -67°; Si7-C11-S12-N13 177° | 0.66

**CC[C@H]1CC[C@@H]1[Si@@](C)(CF)CS(N)(=O)=O**

- 1: C1-C2-C3-C4 -171°; C5-C6-Si7-C8 -63°; C6-Si7-C9-F10 49°; C6-Si7-C11-S12 -64°; Si7-C11-S12-N13 -68° | 0.00
- 2: C1-C2-C3-C4 76°; C5-C6-Si7-C8 -56°; C6-Si7-C9-F10 62°; C6-Si7-C11-S12 51°; Si7-C11-S12-N13 173° | 0.15
- 3: C1-C2-C3-C4 67°; C5-C6-Si7-C8 -49°; C6-Si7-C9-F10 -55°; C6-Si7-C11-S12 -164°; Si7-C11-S12-N13 -178° | 0.30
- 4: C1-C2-C3-C4 -173°; C5-C6-Si7-C8 -171°; C6-Si7-C9-F10 66°; C6-Si7-C11-S12 73°; Si7-C11-S12-N13 -174° | 0.58
- 5: C1-C2-C3-C4 -173°; C5-C6-Si7-C8 -49°; C6-Si7-C9-F10 -59°; C6-Si7-C11-S12 -163°; Si7-C11-S12-N13 -177° | 0.63

**OCC[SiH2]c1ccncc1**

- 1: H11-O1-C2-C3 -64°; O1-C2-C3-Si4 -49°; C2-C3-Si4-C5 -48°; C3-Si4-C5-C6 -105° | 0.00
- 2: H11-O1-C2-C3 -179°; O1-C2-C3-Si4 180°; C2-C3-Si4-C5 -58°; C3-Si4-C5-C6 116° | 0.93
- 3: H11-O1-C2-C3 -60°; O1-C2-C3-Si4 -178°; C2-C3-Si4-C5 60°; C3-Si4-C5-C6 -115° | 1.14
- 4: H11-O1-C2-C3 64°; O1-C2-C3-Si4 -75°; C2-C3-Si4-C5 51°; C3-Si4-C5-C6 -118° | 1.36
- 5: H11-O1-C2-C3 -61°; O1-C2-C3-Si4 -176°; C2-C3-Si4-C5 -180°; C3-Si4-C5-C6 -77° | 1.41

**C=COC(=O)c1cc([C@H](C)N(C)C(F)(F)F)nnn1**

- 1: C1-C2-O3-C4 -178°; C2-O3-C4-O5 1°; O3-C4-C6-C7 -174°; C7-C8-C9-C10 158°; C8-C9-N11-C12 -147° | 0.00
- 2: C1-C2-O3-C4 178°; C2-O3-C4-O5 0°; O3-C4-C6-C7 179°; C7-C8-C9-C10 89°; C8-C9-N11-C12 -72° | 0.09
- 3: C1-C2-O3-C4 179°; C2-O3-C4-O5 0°; O3-C4-C6-C7 -1°; C7-C8-C9-C10 -179°; C8-C9-N11-C12 79° | 0.25
- 4: C1-C2-O3-C4 178°; C2-O3-C4-O5 0°; O3-C4-C6-C7 -4°; C7-C8-C9-C10 -136°; C8-C9-N11-C12 62° | 0.86
- 5: C1-C2-O3-C4 -178°; C2-O3-C4-O5 0°; O3-C4-C6-C7 178°; C7-C8-C9-C10 31°; C8-C9-N11-C12 -85° | 0.98